# Conformers (computed, isolated molecules, atoms numbered as in the SMILES, hydrogens last, ±0.1 kcal/mol)

## CCOC(F)(F)[C@H]1[C@@H]2CCN[C@H]2CN[C@H]1/C=N/c1csnn1

conformer: shape, relative energy (kcal/mol)
- 1: C1-C2-O3-C4 171°; C2-O3-C4-F5 -56°; O3-C4-C7-C8 -46°; N14-C15-C16-N17 -4°; C16-N17-C18-C19 170°; C4 on C7 equatorial; C9 on C8 equatorial; N11 on C12 equatorial; C16 on C15 axial, 0.00
- 2: C1-C2-O3-C4 -171°; C2-O3-C4-F5 -48°; O3-C4-C7-C8 -52°; N14-C15-C16-N17 -109°; C16-N17-C18-C19 -164°; C4 on C7 equatorial; C9 on C8 equatorial; N11 on C12 equatorial; C16 on C15 axial, 0.19
- 3: C1-C2-O3-C4 -105°; C2-O3-C4-F5 -62°; O3-C4-C7-C8 -166°; N14-C15-C16-N17 -8°; C16-N17-C18-C19 -164°; C4 on C7 equatorial; C9 on C8 equatorial; N11 on C12 equatorial; C16 on C15 axial, 0.89
- 4: C1-C2-O3-C4 115°; C2-O3-C4-F5 -52°; O3-C4-C7-C8 -51°; N14-C15-C16-N17 -109°; C16-N17-C18-C19 175°; C4 on C7 equatorial; C9 on C8 equatorial; N11 on C12 equatorial; C16 on C15 axial, 1.05
- 5: C1-C2-O3-C4 -179°; C2-O3-C4-F5 -60°; O3-C4-C7-C8 -172°; N14-C15-C16-N17 -109°; C16-N17-C18-C19 172°; C4 on C7 equatorial; C9 on C8 equatorial; N11 on C12 equatorial; C16 on C15 axial, 1.48

## OCCSCC1CC1

- 1: H9-O1-C2-C3 -47°; O1-C2-C3-S4 57°; C2-C3-S4-C5 71°; C3-S4-C5-C6 64°; S4-C5-C6-C7 -95°, 0.00
- 2: H9-O1-C2-C3 -47°; O1-C2-C3-S4 57°; C2-C3-S4-C5 73°; C3-S4-C5-C6 175°; S4-C5-C6-C7 151°, 0.47
- 3: H9-O1-C2-C3 47°; O1-C2-C3-S4 -58°; C2-C3-S4-C5 -72°; C3-S4-C5-C6 -170°; S4-C5-C6-C7 -153°, 0.48
- 4: H9-O1-C2-C3 -43°; O1-C2-C3-S4 56°; C2-C3-S4-C5 63°; C3-S4-C5-C6 59°; S4-C5-C6-C7 146°, 0.53
- 5: H9-O1-C2-C3 -48°; O1-C2-C3-S4 57°; C2-C3-S4-C5 74°; C3-S4-C5-C6 -175°; S4-C5-C6-C7 -150°, 0.61

## NC/C=C/[C@H]1C[C@H]1c1cccs1

- 1: H13-N1-C2-C3 60°; N1-C2-C3-C4 -1°; C3-C4-C5-C6 147°; C6-C7-C8-C9 -30°, 0.00
- 2: H13-N1-C2-C3 -178°; N1-C2-C3-C4 -120°; C3-C4-C5-C6 147°; C6-C7-C8-C9 -30°, 0.02
- 3: H13-N1-C2-C3 -65°; N1-C2-C3-C4 122°; C3-C4-C5-C6 146°; C6-C7-C8-C9 -32°, 0.19
- 4: H13-N1-C2-C3 -176°; N1-C2-C3-C4 -121°; C3-C4-C5-C6 148°; C6-C7-C8-C9 139°, 0.57
- 5: H13-N1-C2-C3 67°; N1-C2-C3-C4 5°; C3-C4-C5-C6 146°; C6-C7-C8-C9 127°, 1.32

## NC/C=C/[C@H]1C[C@@H]1c1cccs1

- 1: H13-N1-C2-C3 -177°; N1-C2-C3-C4 -122°; C3-C4-C5-C6 145°; C6-C7-C8-C9 -115°, 0.00
- 2: H13-N1-C2-C3 -177°; N1-C2-C3-C4 -124°; C3-C4-C5-C6 12°; C6-C7-C8-C9 7°, 0.65
- 3: H13-N1-C2-C3 -177°; N1-C2-C3-C4 -124°; C3-C4-C5-C6 -32°; C6-C7-C8-C9 -127°, 1.62
- 4: H13-N1-C2-C3 52°; N1-C2-C3-C4 -118°; C3-C4-C5-C6 -35°; C6-C7-C8-C9 -127°, 1.80
- 5: H13-N1-C2-C3 -175°; N1-C2-C3-C4 6°; C3-C4-C5-C6 -29°; C6-C7-C8-C9 -125°, 2.20

## NC/C=C\[C@H]1C[C@H]1c1cccs1

- 1: H13-N1-C2-C3 -70°; N1-C2-C3-C4 126°; C3-C4-C5-C6 -138°; C6-C7-C8-C9 -162°, 0.00
- 2: H13-N1-C2-C3 -62°; N1-C2-C3-C4 -117°; C3-C4-C5-C6 145°; C6-C7-C8-C9 -29°, 0.04
- 3: H13-N1-C2-C3 54°; N1-C2-C3-C4 -123°; C3-C4-C5-C6 69°; C6-C7-C8-C9 -21°, 1.54
- 4: H13-N1-C2-C3 -177°; N1-C2-C3-C4 -131°; C3-C4-C5-C6 73°; C6-C7-C8-C9 -21°, 1.61
- 5: H13-N1-C2-C3 -54°; N1-C2-C3-C4 116°; C3-C4-C5-C6 79°; C6-C7-C8-C9 -19°, 1.78

## NC/C=C\[C@H]1C[C@@H]1c1cccs1

- 1: H13-N1-C2-C3 -65°; N1-C2-C3-C4 121°; C3-C4-C5-C6 149°; C6-C7-C8-C9 22°, 0.00
- 2: H13-N1-C2-C3 66°; N1-C2-C3-C4 -126°; C3-C4-C5-C6 148°; C6-C7-C8-C9 -109°, 0.40
- 3: H13-N1-C2-C3 176°; N1-C2-C3-C4 125°; C3-C4-C5-C6 -126°; C6-C7-C8-C9 -95°, 1.43
- 4: H13-N1-C2-C3 -65°; N1-C2-C3-C4 135°; C3-C4-C5-C6 48°; C6-C7-C8-C9 156°, 1.94
- 5: H13-N1-C2-C3 66°; N1-C2-C3-C4 -127°; C3-C4-C5-C6 58°; C6-C7-C8-C9 -103°, 1.98